## Reaction thermochemistry, computed (isolated molecules, 298.15 K, from a machine-learned potential, ±1 kcal/mol)

reaction,type,heat of reaction (kcal/mol)
CC(=O)Oc1cc(C(N)=O)on1 + O[N+](=O)[O-] = CC(=O)Oc1noc(C(N)=O)c1[N+](=O)[O-] + O,nitration of the aromatic ring with nitric acid,-19.0
CC(=O)Oc1cc(C(N)=O)on1 + O = CC(=O)O + NC(=O)c1cc(O)no1,hydrolysis of the C(=O)-O bond,-5.8
CC(=O)Oc1cc(C(N)=O)on1 + ClCl = CC(=O)Oc1noc(C(N)=O)c1Cl + Cl,chlorination of the aromatic ring,-22.7
CC(=O)Oc1cc(C(N)=O)on1 + ClCl = NC(=O)c1cc(OC(=O)CCl)no1 + Cl,chlorination of a saturated carbon,-21.9
CC(=O)Oc1cc(C(N)=O)on1 + O = CC(=O)Oc1cc(C(=O)O)on1 + N,hydrolysis of the C(=O)-N bond,4.7
CC(=O)Oc1cc(C(N)=O)on1 + C = CC(=O)Oc1cc(C)on1 + NC=O,exchange of groups with methane,4.7
CC(=O)Oc1cc(C(N)=O)on1 + C = CC + NC(=O)c1cc(OC=O)no1,exchange of groups with methane,10.9
CNc1ccccc1C=Nc1nc(C=O)cc(CO)n1 + OO = CNc1ccccc1C=Nc1nc(CO)cc(C(=O)O)n1 + O,oxidation of the C(=O)-H group with hydrogen peroxide,-84.3
CNc1ccccc1C=Nc1nc(C=O)cc(CO)n1 + O = CNc1ccccc1C=Nc1nc(CO)cc(C(O)O)n1,hydration of the carbonyl group,-7.1
CNc1ccccc1C=Nc1nc(C=O)cc(CO)n1 + ClCl = CNc1ccccc1C=Nc1nc(C=O)cc(C(O)Cl)n1 + Cl,chlorination of a saturated carbon,-32.2
CNc1ccccc1C=Nc1nc(C=O)cc(CO)n1 + ClCl = CNc1ccc(Cl)cc1C=Nc1nc(C=O)cc(CO)n1 + Cl,chlorination of the aromatic ring,-28.5
CNc1ccccc1C=Nc1nc(C=O)cc(CO)n1 + [H][H] = CNc1ccccc1C=Nc1nc(CO)cc(CO)n1,hydrogenation of the C=O bond,-19.2
CNc1ccccc1C=Nc1nc(C=O)cc(CO)n1 + NO = CNc1ccccc1C=Nc1nc(C=NO)cc(CO)n1 + O,oxime formation,-9.6
CNc1ccccc1C=Nc1nc(C=O)cc(CO)n1 + CO = CNc1ccccc1C=Nc1nc(CO)cc(C(O)OC)n1,addition of methanol to the carbonyl group,-10.5
CNc1ccccc1C=Nc1nc(C=O)cc(CO)n1 + C#N = CNc1ccccc1C=Nc1nc(CO)cc(C(O)C#N)n1,addition of hydrogen cyanide to the carbonyl group,-12.2